**Bond dissociation enthalpy by substituent, computed (gas phase, 298.15 K, ±0.4 kcal/mol)**

substituent      molecule               product                         bond dissociation enthalpy (kcal/mol)
fluoro           CC(C=O)CCF             CC(C=O)C[CH]F + [H]             99.8
carbamoyl        CC(C=O)CCC(N)=O        CC(C=O)C[CH]C(N)=O + [H]        94.6
mercapto         CC(C=O)CCS             CC(C=O)C[CH]S + [H]             93.9
formyl           CC(C=O)CCC=O           CC(C=O)C[CH]C=O + [H]           90.9
amino            CC(C=O)CCN             CC(C=O)C[CH]N + [H]             91.3
methoxycarbonyl  COC(=O)CCC(C)C=O       COC(=O)[CH]CC(C)C=O + [H]       94.8
ethyl            CCCCC(C)C=O            CC[CH]CC(C)C=O + [H]            99.3
bromo            CC(C=O)CCBr            CC(C=O)C[CH]Br + [H]            99.1
tert-butyl       CC(C=O)CCC(C)(C)C      CC(C=O)C[CH]C(C)(C)C + [H]      99.1
benzyl           CC(C=O)CCCc1ccccc1     CC(C=O)C[CH]Cc1ccccc1 + [H]     98.7
hydroxy          CC(C=O)CCO             CC(C=O)C[CH]O + [H]             92.8
dimethylamino    CC(C=O)CCN(C)C         CC(C=O)C[CH]N(C)C + [H]         93.1
H                CCC(C)C=O              [CH2]CC(C)C=O + [H]             101.6
acetyl           CC(=O)CCC(C)C=O        CC(=O)[CH]CC(C)C=O + [H]        91.7
carboxy          CC(C=O)CCC(=O)O        CC(C=O)C[CH]C(=O)O + [H]        93.2
aminomethyl      CC(C=O)CCCN            CC(C=O)C[CH]CN + [H]            99.2
methoxy          COCCC(C)C=O            CO[CH]CC(C)C=O + [H]            95.3
chloro           CC(C=O)CCCl            CC(C=O)C[CH]Cl + [H]            97.7
methyl           CCCC(C)C=O             C[CH]CC(C)C=O + [H]             98.5
methylsulfonyl   CC(C=O)CCS(C)(=O)=O    CC(C=O)C[CH]S(C)(=O)=O + [H]    100.4
phenyl           CC(C=O)CCc1ccccc1      CC(C=O)C[CH]c1ccccc1 + [H]      88.3
methylthio       CSCCC(C)C=O            CS[CH]CC(C)C=O + [H]            93.4
nitro            CC(C=O)CC[N+](=O)[O-]  CC(C=O)C[CH][N+](=O)[O-] + [H]  96.1
isopropyl        CC(C)CCC(C)C=O         CC(C)[CH]CC(C)C=O + [H]         99.2
cyclopropyl      CC(C=O)CCC1CC1         CC(C=O)C[CH]C1CC1 + [H]         96.5
acetoxy          CC(=O)OCCC(C)C=O       CC(=O)O[CH]CC(C)C=O + [H]       98.0
trifluoromethyl  CC(C=O)CCC(F)(F)F      CC(C=O)C[CH]C(F)(F)F + [H]      101.6
ethynyl          C#CCCC(C)C=O           C#C[CH]CC(C)C=O + [H]           89.4
cyano            CC(C=O)CCC#N           CC(C=O)C[CH]C#N + [H]           93.4
vinyl            C=CCCC(C)C=O           C=C[CH]CC(C)C=O + [H]           85.3
hydroxymethyl    CC(C=O)CCCO            CC(C=O)C[CH]CO + [H]            98.7
acetamido        CC(=O)NCCC(C)C=O       CC(=O)N[CH]CC(C)C=O + [H]       91.8